Computed bonds broken and formed (gas phase, 298.15 K, bond dissociation enthalpies in kcal/mol, ±0.5 kcal/mol)

CCC=CC=C=O + water (O) -> CCC=CO + ketene (C=C=O)
Broken: C-C in CCC=CC=C=O 107.4, O-H in water (O) 118.6
Formed: C-O in CCC=CO 109.1, C-H in ketene (C=C=O) 106.0
ΔH = 226.0 - 215.1 = 10.9 kcal/mol

O=CCC=CCC(=O)O + water (O) -> O=C(O)O + CC=CCC=O
Broken: C-C in O=CCC=CCC(=O)O 78.0, O-H in water (O) 118.6
Formed: C-O in O=C(O)O 111.2, C-H in CC=CCC=O 87.4
ΔH = 196.6 - 198.6 = -2.0 kcal/mol

CC(=O)C[Si](C)(C)C + water (O) -> C[Si](C)(C)CC(=O)CO + hydrogen ([H][H])
Broken: C-H in CC(=O)C[Si](C)(C)C 96.5, O-H in water (O) 118.6
Formed: C-O in C[Si](C)(C)CC(=O)CO 91.3, H-H in hydrogen ([H][H]) 104.1
ΔH = 215.1 - 195.4 = 19.7 kcal/mol